**Computed vibrations of O=[N+]([O-])[C@H](O)c1nncc(NO)c1CO, C6H8N4O5 (gas phase, harmonic)**

Frequencies (harmonic, cm-1): 49, 66, 83, 130, 143, 152, 186, 226, 236, 274, 306, 323, 331, 350, 403, 464, 497, 516, 548, 571, 600, 630, 665, 679, 743, 763, 842, 856, 877, 882, 930, 941, 1023, 1062, 1096, 1134, 1197, 1205, 1231, 1241, 1301, 1331, 1346, 1378, 1384, 1395, 1416, 1425, 1478, 1483, 1510, 1517, 1611, 1626, 1633, 3069, 3125, 3145, 3237, 3498, 3624, 3793, 3816
Zero-point energy: 4.562 eV
Entropy at 298.15 K (vibrations below 60 cm^-1 counted as 60): 481.9 J/(mol K)
Rotational constants (GHz): 0.995, 0.461, 0.359